Effects of one substituent, computed (isolated molecules, 298.15 K, machine-learned potential, ±2 kJ/mol)

**Bond dissociation enthalpy**

{"substituent": "amino", "molecule": "Nc1ccc(C2CC2)[nH]1", "product": "NC1=CC=C(C2CC2)[N]1 + [H]", "bond_dissociation_enthalpy_kj_per_mol": 310}
{"substituent": "phenyl", "molecule": "c1ccc(-c2ccc(C3CC3)[nH]2)cc1", "product": "C1=C(c2ccccc2)[N]C(C2CC2)=C1 + [H]", "bond_dissociation_enthalpy_kj_per_mol": 346}
{"substituent": "ethynyl", "molecule": "C#Cc1ccc(C2CC2)[nH]1", "product": "C#CC1=CC=C(C2CC2)[N]1 + [H]", "bond_dissociation_enthalpy_kj_per_mol": 363}
{"substituent": "acetamido", "molecule": "CC(=O)Nc1ccc(C2CC2)[nH]1", "product": "CC(=O)NC1=CC=C(C2CC2)[N]1 + [H]", "bond_dissociation_enthalpy_kj_per_mol": 335}
{"substituent": "chloro", "molecule": "Clc1ccc(C2CC2)[nH]1", "product": "ClC1=CC=C(C2CC2)[N]1 + [H]", "bond_dissociation_enthalpy_kj_per_mol": 348}
{"substituent": "H", "molecule": "c1c[nH]c(C2CC2)c1", "product": "C1=C[N]C(C2CC2)=C1 + [H]", "bond_dissociation_enthalpy_kj_per_mol": 369}
{"substituent": "methoxycarbonyl", "molecule": "COC(=O)c1ccc(C2CC2)[nH]1", "product": "COC(=O)C1=CC=C(C2CC2)[N]1 + [H]", "bond_dissociation_enthalpy_kj_per_mol": 390}
{"substituent": "ethyl", "molecule": "CCc1ccc(C2CC2)[nH]1", "product": "CCC1=CC=C(C2CC2)[N]1 + [H]", "bond_dissociation_enthalpy_kj_per_mol": 357}
{"substituent": "vinyl", "molecule": "C=Cc1ccc(C2CC2)[nH]1", "product": "C=CC1=CC=C(C2CC2)[N]1 + [H]", "bond_dissociation_enthalpy_kj_per_mol": 350}
{"substituent": "benzyl", "molecule": "c1ccc(Cc2ccc(C3CC3)[nH]2)cc1", "product": "C1=C(Cc2ccccc2)[N]C(C2CC2)=C1 + [H]", "bond_dissociation_enthalpy_kj_per_mol": 365}
{"substituent": "formyl", "molecule": "O=Cc1ccc(C2CC2)[nH]1", "product": "O=CC1=CC=C(C2CC2)[N]1 + [H]", "bond_dissociation_enthalpy_kj_per_mol": 385}
{"substituent": "trifluoromethyl", "molecule": "FC(F)(F)c1ccc(C2CC2)[nH]1", "product": "FC(F)(F)C1=CC=C(C2CC2)[N]1 + [H]", "bond_dissociation_enthalpy_kj_per_mol": 381}
{"substituent": "mercapto", "molecule": "Sc1ccc(C2CC2)[nH]1", "product": "SC1=CC=C(C2CC2)[N]1 + [H]", "bond_dissociation_enthalpy_kj_per_mol": 344}
{"substituent": "dimethylamino", "molecule": "CN(C)c1ccc(C2CC2)[nH]1", "product": "CN(C)C1=CC=C(C2CC2)[N]1 + [H]", "bond_dissociation_enthalpy_kj_per_mol": 302}
{"substituent": "methylsulfonyl", "molecule": "CS(=O)(=O)c1ccc(C2CC2)[nH]1", "product": "CS(=O)(=O)C1=CC=C(C2CC2)[N]1 + [H]", "bond_dissociation_enthalpy_kj_per_mol": 381}
{"substituent": "methyl", "molecule": "Cc1ccc(C2CC2)[nH]1", "product": "CC1=CC=C(C2CC2)[N]1 + [H]", "bond_dissociation_enthalpy_kj_per_mol": 356}
{"substituent": "carbamoyl", "molecule": "NC(=O)c1ccc(C2CC2)[nH]1", "product": "NC(=O)C1=CC=C(C2CC2)[N]1 + [H]", "bond_dissociation_enthalpy_kj_per_mol": 370}
{"substituent": "methoxy", "molecule": "COc1ccc(C2CC2)[nH]1", "product": "COC1=CC=C(C2CC2)[N]1 + [H]", "bond_dissociation_enthalpy_kj_per_mol": 316}
{"substituent": "carboxy", "molecule": "O=C(O)c1ccc(C2CC2)[nH]1", "product": "O=C(O)C1=CC=C(C2CC2)[N]1 + [H]", "bond_dissociation_enthalpy_kj_per_mol": 392}
{"substituent": "bromo", "molecule": "Brc1ccc(C2CC2)[nH]1", "product": "BrC1=CC=C(C2CC2)[N]1 + [H]", "bond_dissociation_enthalpy_kj_per_mol": 351}
{"substituent": "isopropyl", "molecule": "CC(C)c1ccc(C2CC2)[nH]1", "product": "CC(C)C1=CC=C(C2CC2)[N]1 + [H]", "bond_dissociation_enthalpy_kj_per_mol": 356}
{"substituent": "hydroxymethyl", "molecule": "OCc1ccc(C2CC2)[nH]1", "product": "OCC1=CC=C(C2CC2)[N]1 + [H]", "bond_dissociation_enthalpy_kj_per_mol": 366}
{"substituent": "cyclopropyl", "molecule": "c1cc(C2CC2)[nH]c1C1CC1", "product": "C1=C(C2CC2)[N]C(C2CC2)=C1 + [H]", "bond_dissociation_enthalpy_kj_per_mol": 349}
{"substituent": "acetoxy", "molecule": "CC(=O)Oc1ccc(C2CC2)[nH]1", "product": "CC(=O)OC1=CC=C(C2CC2)[N]1 + [H]", "bond_dissociation_enthalpy_kj_per_mol": 350}
{"substituent": "hydroxy", "molecule": "Oc1ccc(C2CC2)[nH]1", "product": "OC1=CC=C(C2CC2)[N]1 + [H]", "bond_dissociation_enthalpy_kj_per_mol": 313}
{"substituent": "tert-butyl", "molecule": "CC(C)(C)c1ccc(C2CC2)[nH]1", "product": "CC(C)(C)C1=CC=C(C2CC2)[N]1 + [H]", "bond_dissociation_enthalpy_kj_per_mol": 357}
{"substituent": "aminomethyl", "molecule": "NCc1ccc(C2CC2)[nH]1", "product": "NCC1=CC=C(C2CC2)[N]1 + [H]", "bond_dissociation_enthalpy_kj_per_mol": 365}
{"substituent": "cyano", "molecule": "N#Cc1ccc(C2CC2)[nH]1", "product": "N#CC1=CC=C(C2CC2)[N]1 + [H]", "bond_dissociation_enthalpy_kj_per_mol": 374}
{"substituent": "fluoro", "molecule": "Fc1ccc(C2CC2)[nH]1", "product": "FC1=CC=C(C2CC2)[N]1 + [H]", "bond_dissociation_enthalpy_kj_per_mol": 332}
{"substituent": "nitro", "molecule": "O=[N+]([O-])c1ccc(C2CC2)[nH]1", "product": "O=[N+]([O-])C1=CC=C(C2CC2)[N]1 + [H]", "bond_dissociation_enthalpy_kj_per_mol": 384}
{"substituent": "methylthio", "molecule": "CSc1ccc(C2CC2)[nH]1", "product": "CSC1=CC=C(C2CC2)[N]1 + [H]", "bond_dissociation_enthalpy_kj_per_mol": 344}
{"substituent": "acetyl", "molecule": "CC(=O)c1ccc(C2CC2)[nH]1", "product": "CC(=O)C1=CC=C(C2CC2)[N]1 + [H]", "bond_dissociation_enthalpy_kj_per_mol": 383}

{"substituent": "methoxycarbonyl", "molecule": "COC(=O)c1ccccc1 (methoxycarbonylbenzene)", "product": "COC(=O)c1cc[c]cc1 + [H]", "bond_dissociation_enthalpy_kj_per_mol": 472}
{"substituent": "dihydroxyboryl", "molecule": "OB(O)c1ccccc1 (dihydroxyborylbenzene)", "product": "OB(O)c1cc[c]cc1 + [H]", "bond_dissociation_enthalpy_kj_per_mol": 471}
{"substituent": "amino", "molecule": "Nc1ccccc1 (aniline)", "product": "Nc1cc[c]cc1 + [H]", "bond_dissociation_enthalpy_kj_per_mol": 475}
{"substituent": "carbamoyl", "molecule": "NC(=O)c1ccccc1 (carbamoylbenzene)", "product": "NC(=O)c1cc[c]cc1 + [H]", "bond_dissociation_enthalpy_kj_per_mol": 472}
{"substituent": "methylsulfonyl", "molecule": "CS(=O)(=O)c1ccccc1 (methylsulfonylbenzene)", "product": "CS(=O)(=O)c1cc[c]cc1 + [H]", "bond_dissociation_enthalpy_kj_per_mol": 473}
{"substituent": "acetyl", "molecule": "CC(=O)c1ccccc1 (acetophenone)", "product": "CC(=O)c1cc[c]cc1 + [H]", "bond_dissociation_enthalpy_kj_per_mol": 472}
{"substituent": "methyl", "molecule": "Cc1ccccc1 (toluene)", "product": "Cc1cc[c]cc1 + [H]", "bond_dissociation_enthalpy_kj_per_mol": 472}
{"substituent": "2-furyl", "molecule": "c1ccc(-c2ccco2)cc1 ((2-furyl)benzene)", "product": "[c]1ccc(-c2ccco2)cc1 + [H]", "bond_dissociation_enthalpy_kj_per_mol": 473}
{"substituent": "2-oxopropyl", "molecule": "CC(=O)Cc1ccccc1 ((2-oxopropyl)benzene)", "product": "CC(=O)Cc1cc[c]cc1 + [H]", "bond_dissociation_enthalpy_kj_per_mol": 472}
{"substituent": "fluoromethyl", "molecule": "FCc1ccccc1 (fluoromethylbenzene)", "product": "FCc1cc[c]cc1 + [H]", "bond_dissociation_enthalpy_kj_per_mol": 472}
{"substituent": "mercapto", "molecule": "Sc1ccccc1 (thiophenol)", "product": "Sc1cc[c]cc1 + [H]", "bond_dissociation_enthalpy_kj_per_mol": 474}
{"substituent": "hydroxy", "molecule": "Oc1ccccc1 (phenol)", "product": "Oc1cc[c]cc1 + [H]", "bond_dissociation_enthalpy_kj_per_mol": 476}
{"substituent": "nitrooxy", "molecule": "O=[N+]([O-])Oc1ccccc1 (nitrooxybenzene)", "product": "O=[N+]([O-])Oc1cc[c]cc1 + [H]", "bond_dissociation_enthalpy_kj_per_mol": 474}
{"substituent": "methoxy", "molecule": "COc1ccccc1 (anisole)", "product": "COc1cc[c]cc1 + [H]", "bond_dissociation_enthalpy_kj_per_mol": 476}
{"substituent": "4-aminophenyl", "molecule": "Nc1ccc(-c2ccccc2)cc1 ((4-aminophenyl)benzene)", "product": "Nc1ccc(-c2cc[c]cc2)cc1 + [H]", "bond_dissociation_enthalpy_kj_per_mol": 473}
{"substituent": "phosphono", "molecule": "O=P(O)(O)c1ccccc1 (phosphonobenzene)", "product": "O=P(O)(O)c1cc[c]cc1 + [H]", "bond_dissociation_enthalpy_kj_per_mol": 472}
{"substituent": "peroxycarboxy", "molecule": "O=C(OO)c1ccccc1 (peroxycarboxybenzene)", "product": "O=C(OO)c1cc[c]cc1 + [H]", "bond_dissociation_enthalpy_kj_per_mol": 473}
{"substituent": "azidocarbonyl", "molecule": "[N-]=[N+]=NC(=O)c1ccccc1 (azidocarbonylbenzene)", "product": "[N-]=[N+]=NC(=O)c1cc[c]cc1 + [H]", "bond_dissociation_enthalpy_kj_per_mol": 472}
{"substituent": "cyclobutyl", "molecule": "c1ccc(C2CCC2)cc1 (cyclobutylbenzene)", "product": "[c]1ccc(C2CCC2)cc1 + [H]", "bond_dissociation_enthalpy_kj_per_mol": 472}
{"substituent": "formyl", "molecule": "O=Cc1ccccc1 (benzaldehyde)", "product": "O=Cc1cc[c]cc1 + [H]", "bond_dissociation_enthalpy_kj_per_mol": 472}
{"substituent": "methylperoxy", "molecule": "COOc1ccccc1 (methylperoxybenzene)", "product": "COOc1cc[c]cc1 + [H]", "bond_dissociation_enthalpy_kj_per_mol": 476}
{"substituent": "chloromethyl", "molecule": "ClCc1ccccc1 (chloromethylbenzene)", "product": "ClCc1cc[c]cc1 + [H]", "bond_dissociation_enthalpy_kj_per_mol": 473}
{"substituent": "chloro", "molecule": "Clc1ccccc1 (chlorobenzene)", "product": "Clc1cc[c]cc1 + [H]", "bond_dissociation_enthalpy_kj_per_mol": 475}
{"substituent": "isopropenyl", "molecule": "C=C(C)c1ccccc1 (isopropenylbenzene)", "product": "C=C(C)c1cc[c]cc1 + [H]", "bond_dissociation_enthalpy_kj_per_mol": 471}
{"substituent": "sulfooxy", "molecule": "O=S(=O)(O)Oc1ccccc1 (sulfooxybenzene)", "product": "O=S(=O)(O)Oc1cc[c]cc1 + [H]", "bond_dissociation_enthalpy_kj_per_mol": 475}
{"substituent": "cyano", "molecule": "N#Cc1ccccc1 (benzonitrile)", "product": "N#Cc1cc[c]cc1 + [H]", "bond_dissociation_enthalpy_kj_per_mol": 473}
{"substituent": "nitrosooxy", "molecule": "O=NOc1ccccc1 (nitrosooxybenzene)", "product": "O=NOc1cc[c]cc1 + [H]", "bond_dissociation_enthalpy_kj_per_mol": 475}
{"substituent": "2-thienyl", "molecule": "c1ccc(-c2cccs2)cc1 ((2-thienyl)benzene)", "product": "[c]1ccc(-c2cccs2)cc1 + [H]", "bond_dissociation_enthalpy_kj_per_mol": 472}
{"substituent": "tert-butyl", "molecule": "CC(C)(C)c1ccccc1 (tert-butylbenzene)", "product": "CC(C)(C)c1cc[c]cc1 + [H]", "bond_dissociation_enthalpy_kj_per_mol": 473}
{"substituent": "azido", "molecule": "[N-]=[N+]=Nc1ccccc1 (phenyl azide)", "product": "[N-]=[N+]=Nc1cc[c]cc1 + [H]", "bond_dissociation_enthalpy_kj_per_mol": 475}
{"substituent": "vinyl", "molecule": "C=Cc1ccccc1 (styrene)", "product": "C=Cc1cc[c]cc1 + [H]", "bond_dissociation_enthalpy_kj_per_mol": 473}
{"substituent": "carboxymethyl", "molecule": "O=C(O)Cc1ccccc1 (carboxymethylbenzene)", "product": "O=C(O)Cc1cc[c]cc1 + [H]", "bond_dissociation_enthalpy_kj_per_mol": 473}
{"substituent": "4-nitrophenyl", "molecule": "O=[N+]([O-])c1ccc(-c2ccccc2)cc1 ((4-nitrophenyl)benzene)", "product": "O=[N+]([O-])c1ccc(-c2cc[c]cc2)cc1 + [H]", "bond_dissociation_enthalpy_kj_per_mol": 473}
{"substituent": "dimethylphosphoryl", "molecule": "CP(C)(=O)c1ccccc1 (dimethylphosphorylbenzene)", "product": "CP(C)(=O)c1cc[c]cc1 + [H]", "bond_dissociation_enthalpy_kj_per_mol": 472}
{"substituent": "aminomethyl", "molecule": "NCc1ccccc1 (aminomethylbenzene)", "product": "NCc1cc[c]cc1 + [H]", "bond_dissociation_enthalpy_kj_per_mol": 472}
{"substituent": "silyl", "molecule": "[SiH3]c1ccccc1 (silylbenzene)", "product": "[SiH3]c1cc[c]cc1 + [H]", "bond_dissociation_enthalpy_kj_per_mol": 471}
{"substituent": "propynyl", "molecule": "CC#Cc1ccccc1 (propynylbenzene)", "product": "CC#Cc1cc[c]cc1 + [H]", "bond_dissociation_enthalpy_kj_per_mol": 472}
{"substituent": "hydroperoxy", "molecule": "OOc1ccccc1 (hydroperoxybenzene)", "product": "OOc1cc[c]cc1 + [H]", "bond_dissociation_enthalpy_kj_per_mol": 476}
{"substituent": "4-methylphenyl", "molecule": "Cc1ccc(-c2ccccc2)cc1 ((4-methylphenyl)benzene)", "product": "Cc1ccc(-c2cc[c]cc2)cc1 + [H]", "bond_dissociation_enthalpy_kj_per_mol": 472}
{"substituent": "4-cyanophenyl", "molecule": "N#Cc1ccc(-c2ccccc2)cc1 ((4-cyanophenyl)benzene)", "product": "N#Cc1ccc(-c2cc[c]cc2)cc1 + [H]", "bond_dissociation_enthalpy_kj_per_mol": 473}

**Deprotonation enthalpy**

{"substituent": "formyl", "molecule": "CC(=O)ON1CC(C=O)CC1=O", "product": "CC(=O)ON1C[C-](C=O)CC1=O", "deprotonation_enthalpy_kj_per_mol": 1456}
{"substituent": "methoxycarbonyl", "molecule": "COC(=O)C1CC(=O)N(OC(C)=O)C1", "product": "COC(=O)[C-]1CC(=O)N(OC(C)=O)C1", "deprotonation_enthalpy_kj_per_mol": 1480}
{"substituent": "nitro", "molecule": "CC(=O)ON1CC([N+](=O)[O-])CC1=O", "product": "CC(=O)ON1C[C-]([N+](=O)[O-])CC1=O", "deprotonation_enthalpy_kj_per_mol": 1424}
{"substituent": "carbamoyl", "molecule": "CC(=O)ON1CC(C(N)=O)CC1=O", "product": "CC(=O)ON1C[C-](C(N)=O)CC1=O", "deprotonation_enthalpy_kj_per_mol": 1507}
{"substituent": "cyano", "molecule": "CC(=O)ON1CC(C#N)CC1=O", "product": "CC(=O)ON1C[C-](C#N)CC1=O", "deprotonation_enthalpy_kj_per_mol": 1486}
{"substituent": "acetyl", "molecule": "CC(=O)ON1CC(C(C)=O)CC1=O", "product": "CC(=O)ON1C[C-](C(C)=O)CC1=O", "deprotonation_enthalpy_kj_per_mol": 1465}
{"substituent": "methylsulfonyl", "molecule": "CC(=O)ON1CC(S(C)(=O)=O)CC1=O", "product": "CC(=O)ON1C[C-](S(C)(=O)=O)CC1=O", "deprotonation_enthalpy_kj_per_mol": 1476}
{"substituent": "carboxy", "molecule": "CC(=O)ON1CC(C(=O)O)CC1=O", "product": "CC(=O)ON1C[C-](C(=O)O)CC1=O", "deprotonation_enthalpy_kj_per_mol": 1467}